Bond lengths and angles, calculated (gas phase, atoms numbered as in the SMILES, hydrogens last)

CCc1cccc(B(O)O)c1

| bond | length (Å) |
| --- | --- |
| C1-C2 | 1.528 |
| C2-C3 | 1.504 |
| C3:C4 | 1.395 |
| C4:C5 | 1.390 |
| C5:C6 | 1.389 |
| C6:C7 | 1.399 |
| C7-B8 | 1.564 |
| B8-O9 | 1.368 |
| B8-O10 | 1.362 |
| C7:C11 | 1.399 |
| C11:C3 | 1.393 |

| angle | value (degrees) |
| --- | --- |
| C1-C2-C3 | 111.9 |
| C2-C3-C4 | 120.7 |
| C2-C3-C11 | 120.9 |
| C4-C3-C11 | 118.4 |
| C3-C4-C5 | 120.8 |
| C4-C5-C6 | 119.8 |
| C5-C6-C7 | 121.0 |
| C6-C7-B8 | 122.4 |
| C6-C7-C11 | 117.9 |
| B8-C7-C11 | 119.7 |
| C7-B8-O9 | 124.0 |
| C7-B8-O10 | 118.5 |
| O9-B8-O10 | 117.5 |
| C7-C11-C3 | 122.1 |

NC(=O)/C=C/Cl

| bond | length (Å) |
| --- | --- |
| N1-C2 | 1.359 |
| C2=O3 | 1.216 |
| C2-C4 | 1.488 |
| C4=C5 | 1.330 |
| C5-Cl6 | 1.714 |

| angle | value (degrees) |
| --- | --- |
| N1-C2-O3 | 122.6 |
| N1-C2-C4 | 114.3 |
| O3-C2-C4 | 123.1 |
| C2-C4-C5 | 118.5 |
| C4-C5-Cl6 | 122.9 |

O=P(O)(O)O/C=C\c1ccc(Cl)cc1

| bond | length (Å) |
| --- | --- |
| O1=P2 | 1.454 |
| P2-O3 | 1.574 |
| P2-O4 | 1.573 |
| P2-O5 | 1.584 |
| O5-C6 | 1.384 |
| C6=C7 | 1.334 |
| C7-C8 | 1.462 |
| C8:C9 | 1.401 |
| C9:C10 | 1.388 |
| C10:C11 | 1.388 |
| C11-Cl12 | 1.731 |
| C11:C13 | 1.388 |
| C13:C14 | 1.387 |
| C14:C8 | 1.400 |

| angle | value (degrees) |
| --- | --- |
| O1-P2-O3 | 116.2 |
| O1-P2-O4 | 116.6 |
| O1-P2-O5 | 115.9 |
| O3-P2-O4 | 102.6 |
| O3-P2-O5 | 101.9 |
| O4-P2-O5 | 101.4 |
| P2-O5-C6 | 119.5 |
| O5-C6-C7 | 122.3 |
| C6-C7-C8 | 130.3 |
| C7-C8-C9 | 124.4 |
| C7-C8-C14 | 117.6 |
| C9-C8-C14 | 118.1 |
| C8-C9-C10 | 120.8 |
| C9-C10-C11 | 119.7 |

O[C@@H]1CO[C@H](Cl)C1

| bond | length (Å) |
| --- | --- |
| O1-C2 | 1.412 |
| C2-C3 | 1.538 |
| C3-O4 | 1.440 |
| O4-C5 | 1.371 |
| C5-Cl6 | 1.845 |
| C5-C7 | 1.513 |
| C7-C2 | 1.532 |

| angle | value (degrees) |
| --- | --- |
| O1-C2-C3 | 113.0 |
| O1-C2-C7 | 113.5 |
| C3-C2-C7 | 102.4 |
| C2-C3-O4 | 107.2 |
| C3-O4-C5 | 108.8 |
| O4-C5-Cl6 | 110.8 |
| O4-C5-C7 | 106.0 |
| Cl6-C5-C7 | 109.3 |
| C5-C7-C2 | 102.1 |

CC(C)C/C(=N/O)C(F)F

| bond | length (Å) |
| --- | --- |
| C1-C2 | 1.523 |
| C2-C3 | 1.523 |
| C2-C4 | 1.535 |
| C4-C5 | 1.495 |
| C5=N6 | 1.278 |
| N6-O7 | 1.403 |
| C5-C8 | 1.508 |
| C8-F9 | 1.360 |
| C8-F10 | 1.358 |

| angle | value (degrees) |
| --- | --- |
| C1-C2-C3 | 110.9 |
| C1-C2-C4 | 109.2 |
| C3-C2-C4 | 111.2 |
| C2-C4-C5 | 113.5 |
| C4-C5-N6 | 118.3 |
| C4-C5-C8 | 119.8 |
| N6-C5-C8 | 121.9 |
| C5-N6-O7 | 112.1 |
| C5-C8-F9 | 109.7 |
| C5-C8-F10 | 109.5 |
| F9-C8-F10 | 107.1 |

N#CCC(=O)Nc1cccc(F)c1

| bond | length (Å) |
| --- | --- |
| N1#C2 | 1.156 |
| C2-C3 | 1.458 |
| C3-C4 | 1.533 |
| C4=O5 | 1.212 |
| C4-N6 | 1.357 |
| N6-C7 | 1.408 |
| C7:C8 | 1.397 |
| C8:C9 | 1.386 |
| C9:C10 | 1.391 |
| C10:C11 | 1.381 |
| C11-F12 | 1.341 |
| C11:C13 | 1.384 |
| C13:C7 | 1.393 |

| angle | value (degrees) |
| --- | --- |
| N1-C2-C3 | 175.6 |
| C2-C3-C4 | 115.2 |
| C3-C4-O5 | 118.5 |
| C3-C4-N6 | 115.6 |
| O5-C4-N6 | 125.9 |
| C4-N6-C7 | 127.8 |
| N6-C7-C8 | 116.7 |
| N6-C7-C13 | 122.9 |
| C8-C7-C13 | 120.4 |
| C7-C8-C9 | 120.1 |
| C8-C9-C10 | 120.7 |
| C9-C10-C11 | 117.6 |
| C10-C11-F12 | 118.6 |
| C10-C11-C13 | 123.7 |